Enthalpies of homolysis of PCc1ccncc1 (calculated, isolated molecules, 298.15 K, from a machine-learned potential, ±0.02 eV)

bond	radicals formed	enthalpy of homolysis (eV)
C-H	PCc1[c]cncc1 + [H] (hydrogen atom)	4.909
C-H	PCc1c[c]ncc1 + [H] (hydrogen atom)	4.653
C-C	[CH2]P + [c]1ccncc1	4.297
C-H	P[CH]c1ccncc1 + [H] (hydrogen atom)	3.806
P-H	[PH]Cc1ccncc1 + [H] (hydrogen atom)	3.543
C-P	[PH2] + [CH2]c1ccncc1	2.612